# Conformers of O=C[C@H]1CCC[C@H](C(=O)OCCO)[C@H]1/C=N/O (calculated, isolated molecules, atoms numbered as in the SMILES, hydrogens last, ±0.1 kcal/mol)

conformer: shape, relative energy (kcal/mol)
1: O1-C2-C3-C4 -81°; C6-C7-C8-O9 -95°; C7-C8-O10-C11 -178°; C8-O10-C11-C12 -179°; O10-C11-C12-O13 63°; C2 on C3 axial; C8 on C7 equatorial; C15 on C14 equatorial, 0.00
2: O1-C2-C3-C4 7°; C6-C7-C8-O9 -85°; C7-C8-O10-C11 -176°; C8-O10-C11-C12 180°; O10-C11-C12-O13 -63°; C2 on C3 axial; C8 on C7 equatorial; C15 on C14 equatorial, 0.09
3: O1-C2-C3-C4 -79°; C6-C7-C8-O9 -99°; C7-C8-O10-C11 -178°; C8-O10-C11-C12 -84°; O10-C11-C12-O13 -175°; C2 on C3 axial; C8 on C7 equatorial; C15 on C14 equatorial, 2.30
4: O1-C2-C3-C4 9°; C6-C7-C8-O9 -88°; C7-C8-O10-C11 -177°; C8-O10-C11-C12 82°; O10-C11-C12-O13 175°; C2 on C3 axial; C8 on C7 equatorial; C15 on C14 equatorial, 2.39
5: O1-C2-C3-C4 -122°; C6-C7-C8-O9 114°; C7-C8-O10-C11 -178°; C8-O10-C11-C12 -178°; O10-C11-C12-O13 66°; C2 on C3 axial; C8 on C7 equatorial; C15 on C14 equatorial, 2.46